Molecules relaxed and distorted: calculated positions (Å); atoms in the order of the SMILES, hydrogens last

CN(/C=C\Br)CF:

Relaxed:
{"atoms": ["C", "N", "C", "C", "Br", "C", "F", "H", "H", "H", "H", "H", "H", "H"],
 "positions": [[-0.463, 0.666, -1.183], [0.287, 0.349, 0.026], [0.34, -0.947, 0.511], [0.134, -2.139, -0.058], [-0.324, -2.538, -1.844], [0.337, 1.366, 0.998], [-0.9, 1.565, 1.628], [-0.446, 1.745, -1.315], [-1.5, 0.338, -1.11], [-0.006, 0.201, -2.05], [0.633, -0.997, 1.553], [0.264, -3.029, 0.532], [1.046, 1.105, 1.78], [0.598, 2.314, 0.534]]}

2566 meV higher:
{"atoms": ["C", "N", "C", "C", "Br", "C", "F", "H", "H", "H", "H", "H", "H", "H"],
 "positions": [[-0.459, 0.671, -1.232], [0.307, 0.43, 0.152], [0.409, -0.939, 0.43], [0.023, -2.105, -0.028], [-0.327, -2.631, -1.892], [0.258, 1.475, 0.949], [-0.858, 1.45, 1.604], [-0.434, 1.89, -1.262], [-1.531, 0.335, -1.059], [0.0, 0.145, -1.978], [0.539, -0.971, 1.557], [0.353, -3.067, 0.594], [1.041, 1.121, 1.812], [0.633, 2.341, 0.51]]}

COC(=O)C(=O)CCC(=O)c1ccc(C#N)cc1:

152 meV higher:
{"atoms": ["C", "O", "C", "O", "C", "O", "C", "C", "C", "O", "C", "C", "C", "C", "C", "N", "C", "C", "H", "H", "H", "H", "H", "H", "H", "H", "H", "H", "H"],
 "positions": [[-3.044, -2.3, -4.377], [-2.729, -1.603, -3.164], [-1.987, -2.296, -2.314], [-1.59, -3.421, -2.484], [-1.682, -1.509, -1.034], [-2.267, -0.487, -0.777], [-0.659, -2.145, -0.129], [-0.14, -1.153, 0.89], [0.662, -0.057, 0.223], [0.871, -0.075, -0.973], [1.207, 1.051, 1.069], [1.913, 2.077, 0.438], [2.44, 3.122, 1.175], [2.261, 3.145, 2.562], [2.808, 4.224, 3.334], [3.252, 5.092, 3.959], [1.556, 2.126, 3.202], [1.032, 1.083, 2.452], [-3.649, -1.614, -4.956], [-2.13, -2.556, -4.909], [-3.595, -3.21, -4.153], [-1.14, -2.995, 0.36], [0.078, -2.523, -0.69], [0.5, -1.654, 1.621], [-0.963, -0.698, 1.442], [2.036, 2.036, -0.635], [2.987, 3.919, 0.694], [1.423, 2.157, 4.273], [0.486, 0.298, 2.954]]}

Relaxed:
{"atoms": ["C", "O", "C", "O", "C", "O", "C", "C", "C", "O", "C", "C", "C", "C", "C", "N", "C", "C", "H", "H", "H", "H", "H", "H", "H", "H", "H", "H", "H"],
 "positions": [[-3.044, -2.3, -4.377], [-2.729, -1.603, -3.164], [-1.987, -2.296, -2.314], [-1.59, -3.421, -2.484], [-1.682, -1.509, -1.034], [-2.267, -0.487, -0.777], [-0.659, -2.145, -0.129], [-0.14, -1.153, 0.89], [0.662, -0.057, 0.223], [0.871, -0.075, -0.973], [1.207, 1.051, 1.069], [1.913, 2.077, 0.438], [2.44, 3.122, 1.175], [2.261, 3.145, 2.562], [2.808, 4.224, 3.334], [3.252, 5.092, 3.959], [1.556, 2.126, 3.202], [1.032, 1.083, 2.452], [-3.649, -1.614, -4.956], [-2.13, -2.556, -4.909], [-3.595, -3.21, -4.153], [-1.14, -2.995, 0.36], [0.142, -2.556, -0.739], [0.5, -1.654, 1.621], [-0.963, -0.698, 1.442], [2.036, 2.036, -0.635], [2.987, 3.919, 0.694], [1.423, 2.157, 4.273], [0.486, 0.298, 2.954]]}

CC(C)c1cc[nH]c(=O)c1:

381 meV higher:
{"atoms": ["C", "C", "C", "C", "C", "C", "N", "C", "O", "C", "H", "H", "H", "H", "H", "H", "H", "H", "H", "H", "H"],
 "positions": [[2.218, -0.756, 0.006], [1.251, 0.277, 0.581], [1.061, 0.068, 2.082], [-0.073, 0.244, -0.141], [-0.863, -0.952, -0.119], [-2.049, -0.964, -0.77], [-2.49, 0.141, -1.435], [-1.799, 1.349, -1.513], [-2.272, 2.289, -2.131], [-0.588, 1.245, -0.807], [3.186, -0.683, 0.501], [1.844, -1.769, 0.16], [2.365, -0.608, -1.062], [1.676, 1.27, 0.424], [0.368, 0.799, 2.496], [2.014, 0.165, 2.601], [0.667, -0.927, 2.291], [-0.532, -1.837, 0.401], [-2.7, -1.824, -0.799], [-3.376, 0.13, -1.914], [0.037, 2.254, -0.848]]}

Relaxed:
{"atoms": ["C", "C", "C", "C", "C", "C", "N", "C", "O", "C", "H", "H", "H", "H", "H", "H", "H", "H", "H", "H", "H"],
 "positions": [[2.218, -0.756, 0.006], [1.251, 0.277, 0.581], [1.061, 0.068, 2.082], [-0.073, 0.244, -0.141], [-0.863, -0.952, -0.119], [-2.049, -0.964, -0.77], [-2.49, 0.141, -1.435], [-1.799, 1.349, -1.513], [-2.272, 2.289, -2.131], [-0.531, 1.336, -0.811], [3.186, -0.683, 0.501], [1.844, -1.769, 0.16], [2.365, -0.608, -1.062], [1.676, 1.27, 0.424], [0.368, 0.799, 2.496], [2.014, 0.165, 2.601], [0.667, -0.927, 2.291], [-0.532, -1.837, 0.401], [-2.7, -1.824, -0.799], [-3.376, 0.13, -1.914], [0.037, 2.254, -0.848]]}